Calculated positions (nm), displacements from the relaxed shape (nm), forces (kJ/mol/nm, ±9) and work on the way back, half of force times distance (kJ/mol), a distorted molecule. Atoms in the order of the SMILES, hydrogens last

CP(C)NC(=O)Nc1ccc(C(F)(F)F)cc1:

29
positions, displacements, forces, work
C 0.1788 -0.4182 -0.0515 -0.0004 0.0010 0.0013 -352 -1085 -796 1.0
P 0.0627 -0.3221 0.0418 0.0036 -0.0037 0.0009 -903 1438 218 4.2
C -0.0546 -0.4500 0.0928 0.0018 -0.0002 -0.0002 -1409 118 -921 1.2
N -0.0290 -0.2426 -0.0860 0.0005 0.0042 0.0005 1003 -2336 1387 4.3
C -0.0569 -0.1151 -0.1060 -0.0007 -0.0031 0.0011 -725 3774 -1909 6.6
O -0.1186 -0.0727 -0.2069 0.0007 0.0023 -0.0029 806 -1185 1809 3.7
N -0.0030 -0.0290 -0.0126 0.0026 0.0003 -0.0026 -74 -693 414 0.7
C -0.0170 0.1076 0.0003 -0.0013 -0.0023 0.0030 -849 556 -1740 2.7
C 0.0362 0.1703 0.1097 -0.0047 -0.0005 -0.0001 1536 318 1768 3.8
C 0.0366 0.3088 0.1245 0.0008 0.0007 -0.0012 -696 -250 288 0.5
C -0.0303 0.3852 0.0288 -0.0041 -0.0015 -0.0002 1083 2142 759 3.9
C -0.0309 0.5396 0.0413 -0.0031 0.0041 -0.0022 827 -1926 215 5.5
F -0.1361 0.5925 -0.0171 -0.0022 0.0017 -0.0007 -354 450 -338 -0.9
F 0.0804 0.5946 -0.0127 -0.0005 0.0021 -0.0018 -510 -71 100 0.0
F -0.0322 0.5733 0.1700 -0.0018 0.0000 -0.0020 -18 412 269 0.3
C -0.0808 0.3285 -0.0833 0.0014 0.0020 -0.0004 -693 -2287 -561 2.7
C -0.0782 0.1868 -0.0972 -0.0004 -0.0019 0.0026 -535 857 -1053 2.1
H 0.1265 -0.4821 -0.1258 -0.0033 0.0002 0.0010 453 267 330 0.6
H 0.2490 -0.3545 -0.1001 -0.0012 -0.0008 0.0030 426 502 -485 1.2
H 0.2360 -0.4804 0.0161 0.0018 0.0024 -0.0005 2 -267 207 0.4
H -0.0076 -0.5128 0.1645 -0.0011 0.0019 -0.0005 381 -591 568 0.9
H -0.1432 -0.4046 0.1391 -0.0001 0.0005 -0.0021 378 44 40 0.0
H -0.0955 -0.5116 0.0096 -0.0059 -0.0014 0.0012 528 278 346 1.5
H -0.0704 -0.2980 -0.1560 -0.0013 0.0042 0.0050 -466 -769 -910 3.6
H 0.0430 -0.0721 0.0654 -0.0010 0.0024 0.0002 119 -263 146 0.4
H 0.0904 0.1098 0.1848 0.0017 0.0000 -0.0005 -430 340 -376 0.3
H 0.0756 0.3556 0.2152 -0.0039 0.0016 0.0020 5 -236 -423 0.6
H -0.1314 0.3866 -0.1578 -0.0007 -0.0007 0.0001 -44 181 -223 0.1
H -0.1243 0.1414 -0.1872 -0.0025 -0.0008 -0.0010 512 281 871 1.2

Sum of the work: 53.0 kJ/mol. Energy above the relaxed shape: 52.2 kJ/mol